Computed conformers (gas phase, atoms numbered as in the SMILES, hydrogens last, from a machine-learned potential, ±0.4 kJ/mol)

COC(=O)[C@H](O)N1CN[C@@H]2CC[C@@]2(CCO)[C@]1(Cl)[N+](=O)[O-]:

| conformer | shape | ΔE (kJ/mol) |
| --- | --- | --- |
| 1 | C1-O2-C3-O4 0°; O2-C3-C5-O6 -178°; C3-C5-O6-H26 -4°; C3-C5-N7-C8 74°; C12-C13-C14-C15 -171°; C5 on N7 equatorial; C11 on C10 equatorial; C12 on C13 equatorial; C14 on C13 axial; Cl18 on C17 axial; N19 on C17 equatorial; hydrogen bond O6-H···O4 2.01 Å | 0.0 |
| 2 | C1-O2-C3-O4 -2°; O2-C3-C5-O6 174°; C3-C5-O6-H26 4°; C3-C5-N7-C8 72°; C12-C13-C14-C15 -52°; C5 on N7 equatorial; C11 on C10 equatorial; C12 on C13 equatorial; C14 on C13 axial; Cl18 on C17 axial; N19 on C17 equatorial; hydrogen bond O6-H···O4 2.00 Å | 4.5 |
| 3 | C1-O2-C3-O4 8°; O2-C3-C5-O6 -157°; C3-C5-O6-H26 -26°; C3-C5-N7-C8 175°; C12-C13-C14-C15 -156°; C5 on N7 equatorial; C11 on C10 equatorial; C12 on C13 equatorial; C14 on C13 axial; Cl18 on C17 axial; N19 on C17 equatorial; hydrogen bond O6-H···O4 2.03 Å; hydrogen bond O16-H···N9 1.90 Å | 7.1 |
| 4 | C1-O2-C3-O4 1°; O2-C3-C5-O6 -61°; C3-C5-O6-H26 54°; C3-C5-N7-C8 82°; C12-C13-C14-C15 -51°; C5 on N7 equatorial; C11 on C10 equatorial; C12 on C13 equatorial; C14 on C13 axial; Cl18 on C17 axial; N19 on C17 equatorial; hydrogen bond O16-H···N9 1.93 Å | 8.9 |
| 5 | C1-O2-C3-O4 7°; O2-C3-C5-O6 -164°; C3-C5-O6-H26 -37°; C3-C5-N7-C8 -96°; C12-C13-C14-C15 180°; C5 on N7 equatorial; C11 on C10 equatorial; C12 on C13 equatorial; C14 on C13 axial; Cl18 on C17 axial; N19 on C17 equatorial; hydrogen bond O6-H···O20 2.02 Å; hydrogen bond O16-H···O6 1.95 Å | 11.1 |

COC/C=C/[C@H](C=O)CCO:

| conformer | shape | ΔE (kJ/mol) |
| --- | --- | --- |
| 1 | C1-O2-C3-C4 -179°; O2-C3-C4-C5 1°; C4-C5-C6-C7 38°; C5-C6-C7-O8 -135°; C5-C6-C9-C10 50°; hydrogen bond O11-H···O8 2.09 Å | 0.0 |
| 2 | C1-O2-C3-C4 180°; O2-C3-C4-C5 -2°; C4-C5-C6-C7 -110°; C5-C6-C7-O8 -111°; C5-C6-C9-C10 -173° | 0.2 |
| 3 | C1-O2-C3-C4 -81°; O2-C3-C4-C5 -11°; C4-C5-C6-C7 -109°; C5-C6-C7-O8 -109°; C5-C6-C9-C10 -174° | 2.9 |
| 4 | C1-O2-C3-C4 -179°; O2-C3-C4-C5 0°; C4-C5-C6-C7 34°; C5-C6-C7-O8 -120°; C5-C6-C9-C10 -58° | 4.5 |
| 5 | C1-O2-C3-C4 177°; O2-C3-C4-C5 128°; C4-C5-C6-C7 34°; C5-C6-C7-O8 -122°; C5-C6-C9-C10 -56° | 5.1 |

COC/C=C\[C@H](C=O)CCO:

| conformer | shape | ΔE (kJ/mol) |
| --- | --- | --- |
| 1 | C1-O2-C3-C4 -176°; O2-C3-C4-C5 -91°; C4-C5-C6-C7 -119°; C5-C6-C7-O8 -115°; C5-C6-C9-C10 -59°; hydrogen bond O11-H···O2 1.90 Å | 0.0 |
| 2 | C1-O2-C3-C4 -176°; O2-C3-C4-C5 -85°; C4-C5-C6-C7 -121°; C5-C6-C7-O8 128°; C5-C6-C9-C10 -59°; hydrogen bond O11-H···O2 1.88 Å | 0.4 |
| 3 | C1-O2-C3-C4 -179°; O2-C3-C4-C5 68°; C4-C5-C6-C7 -100°; C5-C6-C7-O8 -119°; C5-C6-C9-C10 -63° | 10.9 |
| 4 | C1-O2-C3-C4 -72°; O2-C3-C4-C5 -82°; C4-C5-C6-C7 -121°; C5-C6-C7-O8 124°; C5-C6-C9-C10 -84°; hydrogen bond O11-H···O2 1.90 Å | 12.0 |
| 5 | C1-O2-C3-C4 -178°; O2-C3-C4-C5 -136°; C4-C5-C6-C7 -105°; C5-C6-C7-O8 -110°; C5-C6-C9-C10 -173° | 14.3 |